# Computed electron affinities of radicals (gas phase, 298.15 K, machine-learned potential, ±0.5 kcal/mol)

| radical | anion | electron affinity (kcal/mol) |
| --- | --- | --- |
| [NH]C(=O)CC(=O)OC(=O)CCF | [NH-]C(=O)CC(=O)OC(=O)CCF | 84.8 |
| NC(=O)[CH]C(=O)OC(=O)CCF | NC(=O)[CH-]C(=O)OC(=O)CCF | 77.5 |
| NC(=O)CC(=O)OC(=O)[CH]CF | NC(=O)CC(=O)OC(=O)[CH-]CF | 72.6 |
| [CH2]C(=O)CCC(O)C#N | [CH2-]C(=O)CCC(O)C#N | 65.1 |
| CC(=O)[CH]CC(O)C#N | CC(=O)[CH-]CC(O)C#N | 63.5 |
| CC(=O)CC[C](O)C#N | CC(=O)CC[C-](O)C#N | 26.6 |
| CC(=O)CCC([O])C#N | CC(=O)CCC([O-])C#N | 70.5 |
| Cn1ncc([N]O)n1 | Cn1ncc([N-]O)n1 | 33.4 |
| Cn1ncc(N[O])n1 | Cn1ncc(N[O-])n1 | 22.2 |
| [O]CC1COC(Cc2ccccc2)C1 | [O-]CC1COC(Cc2ccccc2)C1 | 48.3 |